**Conformers (calculated, isolated molecules, atoms numbered as in the SMILES, hydrogens last, ±0.4 kJ/mol)**

CS[C@H]1CC[C@@H](O)[C@H](P(C)C)C1:

conformer: shape, ΔE (kJ/mol)
1: C1-S2-C3-C4 70°; C5-C6-O7-H22 168°; C6-C8-P9-C10 168°; S2 on C3 axial; O7 on C6 equatorial; P9 on C8 equatorial, 0.0
2: C1-S2-C3-C4 171°; C5-C6-O7-H22 -58°; C6-C8-P9-C10 85°; S2 on C3 axial; O7 on C6 equatorial; P9 on C8 equatorial, 3.6
3: C1-S2-C3-C4 168°; C5-C6-O7-H22 -56°; C6-C8-P9-C10 71°; S2 on C3 equatorial; O7 on C6 axial; P9 on C8 axial, 5.3
4: C1-S2-C3-C4 70°; C5-C6-O7-H22 -56°; C6-C8-P9-C10 71°; S2 on C3 equatorial; O7 on C6 axial; P9 on C8 axial, 5.5
5: C1-S2-C3-C4 70°; C5-C6-O7-H22 55°; C6-C8-P9-C10 -30°; S2 on C3 axial; O7 on C6 equatorial; P9 on C8 equatorial, 9.3

CS[C@H]1CC[C@H](O)[C@H]1[C@H](F)Oc1c[nH]c(S(C)(=O)=O)c1:

1: C1-S2-C3-C4 156°; C5-C6-O7-H30 -178°; C6-C8-C9-F10 -53°; C8-C9-O11-C12 -168°; C9-O11-C12-C13 -25°, 0.0
2: C1-S2-C3-C4 76°; C5-C6-O7-H30 -176°; C6-C8-C9-F10 -54°; C8-C9-O11-C12 -167°; C9-O11-C12-C13 -26°, 1.5
3: C1-S2-C3-C4 171°; C5-C6-O7-H30 176°; C6-C8-C9-F10 -38°; C8-C9-O11-C12 -163°; C9-O11-C12-C13 -33°, 8.7
4: C1-S2-C3-C4 171°; C5-C6-O7-H30 177°; C6-C8-C9-F10 -37°; C8-C9-O11-C12 -163°; C9-O11-C12-C13 -27°, 9.4
5: C1-S2-C3-C4 67°; C5-C6-O7-H30 62°; C6-C8-C9-F10 55°; C8-C9-O11-C12 -167°; C9-O11-C12-C13 -27°, 12.0